Geometry and vibrations of c1nnc2c(n1)C[C@@H](C[C@H]1CC[C@@H]3CCCC[C@H]3C1)CC2, C18H27N3, computed (isolated molecules, Å, at the energy minimum)

Frequencies (harmonic, cm-1): 21, 38, 48, 78, 93, 122, 136, 189, 195, 214, 232, 253, 282, 316, 337, 342, 362, 397, 406, 411, 434, 448, 458, 483, 495, 502, 533, 544, 605, 619, 648, 742, 769, 773, 811, 828, 850, 856, 865, 877, 894, 905, 915, 931, 944, 953, 972, 979, 995, 1018, 1020, 1045, 1064, 1067, 1076, 1081, 1086, 1103, 1109, 1123, 1126, 1142, 1149, 1160, 1168, 1175, 1184, 1206, 1218, 1220, 1248, 1263, 1264, 1276, 1284, 1292, 1300, 1301, 1315, 1326, 1332, 1338, 1342, 1343, 1358, 1371, 1375, 1381, 1383, 1389, 1392, 1394, 1400, 1401, 1405, 1409, 1416, 1455, 1470, 1480, 1482, 1484, 1487, 1490, 1493, 1495, 1499, 1502, 1507, 1571, 1587, 2963, 2974, 2989, 2996, 2998, 3005, 3006, 3007, 3009, 3012, 3015, 3017, 3021, 3024, 3036, 3044, 3050, 3059, 3061, 3062, 3066, 3074, 3078, 3081, 3093, 3102, 3205
Zero-point energy: 270.2 kcal/mol
Entropy at 298.15 K (vibrations below 60 cm^-1 counted as 60): 566.4 J/(mol K)
Rotational constants (GHz): 0.673, 0.125, 0.115

48
c1nnc2c(n1)C[C@@H](C[C@H]1CC[C@@H]3CCCC[C@H]3C1)CC2
C 1.4622 0.1434 1.8462
C -2.1518 -1.0578 0.9628
C -2.3209 1.2222 -3.7794
H -3.2614 -1.2871 -3.0377
C 2.2953 -0.8827 1.0832
H 2.0205 -0.9362 0.0298
C -3.7294 -0.4379 -2.5275
C -2.9324 -1.3536 -0.3110
N 6.4379 -0.2112 1.3398
H -1.0300 -0.5231 -2.0876
C -0.7249 -0.6004 0.6666
H -2.1293 -1.9373 1.6107
C 3.4738 0.9648 3.1198
H -4.2802 1.5884 -2.9792
N 4.5606 -1.2387 0.2905
H 2.1237 -0.5964 3.7481
H 3.9859 0.9785 4.0809
H -2.4723 -2.1992 -0.8339
H -1.8090 0.4342 -4.3400
H -4.7492 -0.7416 -2.2802
C 3.7716 -0.6256 1.1617
H -2.3392 2.1056 -4.4195
C -3.7412 0.7670 -3.4611
C 5.8657 -0.9897 0.4300
H 0.2690 0.8966 -0.5480
H 1.4392 1.0185 3.8203
C -0.7482 0.5928 -0.2859
H -2.0070 2.3543 -1.9773
H -0.2134 -1.4278 0.1602
H -4.2804 0.5308 -4.3796
N 5.6434 0.4084 2.2111
C -1.5428 1.5107 -2.5003
H 2.1097 -1.8788 1.5006
C 0.0052 -0.2916 1.9711
C -1.5284 0.3060 -1.5648
H -0.5466 0.4936 2.4988
H -2.6627 -0.2667 1.5230
H -3.4521 0.6779 -0.7244
C 4.3295 0.2217 2.1352
H 1.5064 1.0952 1.3054
H 3.4031 2.0046 2.7895
H 6.5390 -1.4699 -0.2655
H -0.0329 -1.1792 2.6133
H -3.9547 -1.6520 -0.0682
H -1.2080 1.4463 0.2287
C 2.0783 0.3644 3.2254
C -2.9533 -0.1514 -1.2467
H -0.5185 1.8099 -2.7347